**Bond dissociation enthalpies, calculated (isolated molecules, 298.15 K, machine-learned potential, ±2 kJ/mol)**

CCN(O)c1nnsn1

bond: radicals formed | bond dissociation enthalpy (kJ/mol)
N-O: CC[N]c1nnsn1 + [OH] | 228.1
C-N: [CH2]C + O[N]c1nnsn1 | 281.4
O-H: CCN([O])c1nnsn1 + [H] | 314.4
C-C: [CH3] + [CH2]N(O)c1nnsn1 | 355.1
C-N: CC[N]O + [c]1nnsn1 | 368.6
C-H: C[CH]N(O)c1nnsn1 + [H] | 395.1
C-H: [CH2]CN(O)c1nnsn1 + [H] | 430.3

CC(C)(C)CC(=O)OCC(=O)O

C-O: CC(C)(C)CC([O])=O + [CH2]C(=O)O | 346.9
C-C: C[C](C)C + [CH2]C(=O)OCC(=O)O | 351.2
C-C: [CH3] + C[C](C)CC(=O)OCC(=O)O | 365.8
C-C: [CH2]OC(=O)CC(C)(C)C + O=[C]O | 378.5
C-H: CC(C)(C)CC(=O)O[CH]C(=O)O + [H] | 390.2
C-H: CC(C)(C)[CH]C(=O)OCC(=O)O + [H] | 399.2
C-C: [CH2]C(C)(C)C + O=[C]OCC(=O)O | 403.4
C-O: CC(C)(C)C[C]=O + [O]CC(=O)O | 423.4
C-H: [CH2]C(C)(C)CC(=O)OCC(=O)O + [H] | 429.1
C-O: CC(C)(C)CC(=O)OC[C]=O + [OH] | 457.8
O-H: CC(C)(C)CC(=O)OCC([O])=O + [H] | 466.1

Nc1ccc(C(CO)CO)cc1

C-C: Nc1ccc([CH]CO)cc1 + [CH2]O | 316.7
C-H: Nc1ccc([C](CO)CO)cc1 + [H] | 371.5
N-H: [NH]c1ccc(C(CO)CO)cc1 + [H] | 379.7
C-H: Nc1ccc(C([CH]O)CO)cc1 + [H] | 394.9
C-O: [CH2]C(CO)c1ccc(N)cc1 + [OH] | 395.2
C-C: Nc1cc[c]cc1 + OC[CH]CO | 435.6
C-N: [NH2] + OCC(CO)c1cc[c]cc1 | 436.4
O-H: Nc1ccc(C(C[O])CO)cc1 + [H] | 442.5
C-H: Nc1c[c]c(C(CO)CO)cc1 + [H] | 467.7
C-H: Nc1[c]cc(C(CO)CO)cc1 + [H] | 473.0

COC(=O)CC=Cc1cccc(C(N)=O)c1

C-C: CO[C]=O + [CH2]C=Cc1cccc(C(N)=O)c1 | 320.1
C-H: COC(=O)[CH]C=Cc1cccc(C(N)=O)c1 + [H] | 332.3
C-O: [CH3] + NC(=O)c1cccc(C=CCC([O])=O)c1 | 376.2
C-C: [CH2]C(=O)OC + [CH]=Cc1cccc(C(N)=O)c1 | 415.2
C-N: COC(=O)CC=Cc1cccc([C]=O)c1 + [NH2] | 419.4
C-H: [CH2]OC(=O)CC=Cc1cccc(C(N)=O)c1 + [H] | 425.8
C-O: C[O] + NC(=O)c1cccc(C=CC[C]=O)c1 | 428.9
C-C: COC(=O)CC=Cc1c[c]ccc1 + N[C]=O | 430.3
C-H: COC(=O)CC=[C]c1cccc(C(N)=O)c1 + [H] | 437.5
C-H: COC(=O)C[C]=Cc1cccc(C(N)=O)c1 + [H] | 455.8
C-H: COC(=O)CC=Cc1[c]c(C(N)=O)ccc1 + [H] | 458.9
N-H: COC(=O)CC=Cc1cccc(C([NH])=O)c1 + [H] | 471.4
C-H: COC(=O)CC=Cc1c[c]cc(C(N)=O)c1 + [H] | 471.5
C-H: COC(=O)CC=Cc1[c]ccc(C(N)=O)c1 + [H] | 472.9
C-H: COC(=O)CC=Cc1cc[c]c(C(N)=O)c1 + [H] | 474.5
C-C: [CH]=CCC(=O)OC + NC(=O)c1c[c]ccc1 | 499.8

O=C1NC(=O)C(S)N1

C-S: O=C1[CH]NC(=O)N1 + [SH] | 243.6
C-H: O=C1N[C](S)C(=O)N1 + [H] | 333.7
S-H: O=C1NC(=O)C([S])N1 + [H] | 368.9
N-H: O=C1[N]C(S)C(=O)N1 + [H] | 449.8
N-H: O=C1[N]C(=O)C(S)N1 + [H] | 501.8

CSCCCCC1CC1

C-S: C[S] + [CH2]CCCC1CC1 | 304.2
C-S: [CH3] + [S]CCCCC1CC1 | 305.5
C-C: [CH2]SC + [CH2]CCC1CC1 | 340.5
C-C: [CH2]CCSC + [CH2]C1CC1 | 360.6
C-C: [CH2]CSC + [CH2]CC1CC1 | 368.4
C-H: CS[CH]CCCC1CC1 + [H] | 389.2
C-H: [CH2]SCCCCC1CC1 + [H] | 389.7
C-H: CSCCC[CH]C1CC1 + [H] | 404.6
C-H: CSC[CH]CCC1CC1 + [H] | 407.7
C-C: [CH2]CCCSC + [CH]1CC1 | 411.2
C-H: CSCC[CH]CC1CC1 + [H] | 414.1
C-H: CSCCCC[C]1CC1 + [H] | 443.3
C-H: CSCCCCC1[CH]C1 + [H] | 455.0